## Reaction thermochemistry, computed (isolated molecules, 298.15 K, ±3 kJ/mol)

reaction	type	ΔH (kJ/mol)
NC(=O)c1ccc(C(=O)O)o1 ⇌ NC(=O)c1ccco1 + O=C=O	loss of carbon dioxide	-23
NC(=O)c1ccc(C(=O)O)o1 + O ⇌ N + O=C(O)c1ccc(C(=O)O)o1	hydrolysis of the C(=O)-N bond	19
NC(=O)c1ccc(C(=O)O)o1 + O[N+](=O)[O-] ⇌ NC(=O)c1oc(C(=O)O)cc1[N+](=O)[O-] + O	nitration of the aromatic ring with nitric acid	-84
NC(=O)c1ccc(C(=O)O)o1 + CN ⇌ CNC(=O)c1ccc(C(N)=O)o1 + O	condensation of the acid with methylamine	-34
NC(=O)c1ccc(C(=O)O)o1 + ClCl ⇌ NC(=O)c1cc(Cl)c(C(=O)O)o1 + Cl	chlorination of the aromatic ring	-100
NC(=O)c1ccc(C(=O)O)o1 + O[N+](=O)[O-] ⇌ NC(=O)c1cc([N+](=O)[O-])c(C(=O)O)o1 + O	nitration of the aromatic ring with nitric acid	-89
NC(=O)c1ccc(C(=O)O)o1 + C ⇌ Cc1ccc(C(N)=O)o1 + O=CO	exchange of groups with methane	23
NC(=O)c1ccc(C(=O)O)o1 + C ⇌ Cc1ccc(C(=O)O)o1 + NC=O	exchange of groups with methane	29
NC(=O)c1ccc(C(N)=O)o1 + C ⇌ Cc1ccc(C(N)=O)o1 + NC=O	exchange of groups with methane	26
NC(=O)c1ccc(C(N)=O)o1 + ClCl ⇌ NC(=O)c1cc(Cl)c(C(N)=O)o1 + Cl	chlorination of the aromatic ring	-105
NC(=O)c1ccc(C(N)=O)o1 + O[N+](=O)[O-] ⇌ NC(=O)c1cc([N+](=O)[O-])c(C(N)=O)o1 + O	nitration of the aromatic ring with nitric acid	-98
NC(=O)c1ccc(C(N)=O)o1 + O ⇌ N + NC(=O)c1ccc(C(=O)O)o1	hydrolysis of the C(=O)-N bond	9